# Vibrations, computed (gas phase, harmonic)

## O=C(OB(O)O)[C@@H]1CCCN[C@@H]1S[C@]1(F)CN[C@@H](C(F)F)NC1, C11H19BF3N3O4S

Harmonic vibrations (cm^-1): 18, 20, 33, 41, 53, 78, 86, 100, 112, 118, 141, 158, 169, 192, 220, 247, 249, 260, 294, 326, 336, 363, 382, 387, 413, 416, 437, 451, 460, 483, 521, 533, 534, 562, 566, 586, 678, 713, 718, 759, 767, 779, 799, 802, 834, 848, 869, 878, 885, 886, 908, 941, 947, 971, 987, 1005, 1011, 1033, 1063, 1072, 1075, 1086, 1103, 1105, 1135, 1139, 1147, 1164, 1168, 1194, 1208, 1223, 1238, 1252, 1260, 1279, 1296, 1302, 1309, 1343, 1357, 1362, 1365, 1382, 1387, 1390, 1391, 1392, 1414, 1431, 1442, 1469, 1485, 1490, 1491, 1498, 1499, 1503, 1504, 1517, 1756, 2945, 2961, 3018, 3028, 3039, 3047, 3070, 3079, 3084, 3097, 3101, 3107, 3120, 3137, 3504, 3517, 3542, 3706, 3885
Zero-point energy: 210.2 kcal/mol
Entropy at 298.15 K (vibrations below 60 cm^-1 counted as 60): 654.5 J/(mol K)
Rotational constants (GHz): 0.569, 0.093, 0.086

## O=C(OB(O)O)[C@@H]1CCCN[C@H]1S[C@]1(F)CN[C@@H](C(F)F)NC1, C11H19BF3N3O4S

Harmonic vibrations (cm^-1): 18, 20, 29, 38, 50, 77, 86, 108, 122, 130, 136, 152, 182, 199, 218, 233, 247, 266, 274, 316, 350, 379, 390, 400, 415, 427, 447, 472, 478, 485, 502, 519, 556, 562, 567, 599, 633, 673, 715, 724, 758, 779, 782, 799, 826, 846, 855, 870, 879, 884, 910, 936, 940, 968, 971, 1006, 1025, 1039, 1063, 1071, 1081, 1093, 1100, 1104, 1128, 1140, 1164, 1170, 1177, 1189, 1208, 1214, 1223, 1263, 1276, 1279, 1298, 1301, 1333, 1341, 1346, 1354, 1361, 1375, 1382, 1386, 1390, 1396, 1414, 1422, 1443, 1475, 1490, 1490, 1496, 1497, 1506, 1514, 1518, 1525, 1770, 2945, 2956, 2978, 3037, 3049, 3050, 3060, 3097, 3101, 3112, 3113, 3120, 3121, 3137, 3506, 3544, 3566, 3724, 3898
Zero-point energy: 210.4 kcal/mol
Entropy at 298.15 K (vibrations below 60 cm^-1 counted as 60): 652.5 J/(mol K)
Rotational constants (GHz): 0.601, 0.091, 0.084